Isomers (computed, gas phase, 298.15 K)

C10H15NO (±2 kJ/mol)

isomer,ΔH relative to the lowest isomer listed (kJ/mol)
C=C[C@H](C#CC)N/C=C/COC,115
C#CC/C=C\N[C@H](C=C)CCO,80
C=C[C@H](C=O)N/C=C/C1CCC1,0

C18H27BrN2O2S (±1.4 kJ/mol)

isomer,ΔH relative to the lowest isomer listed (kJ/mol)
C[C@H](c1ccccc1)C1([C@H](O)[C@]2(CO)S[C@@H](NN)C[C@H]2Br)CCC1,15
C[C@H](c1ccccc1)C1([C@H](O)[C@]2(CO)S[C@@H](NN)C[C@@H]2Br)CCC1,13
C[C@H](c1ccccc1)C1([C@@H](O)[C@]2(CO)S[C@H](NN)C[C@@H]2Br)CCC1,3
C[C@H](c1ccccc1)C1([C@H](O)[C@@]2(CO)S[C@@H](NN)C[C@H]2Br)CCC1,0

C8H10O3 (±2 kJ/mol)

isomer,ΔH relative to the lowest isomer listed (kJ/mol)
C#C[C@H](O)CC(=O)C[C@@H]1CO1,160
CC#C/C=C(\O)COC(C)=O,0

C11H17N5S (±3 kJ/mol)

isomer,ΔH relative to the lowest isomer listed (kJ/mol)
C(=C/[C@H]1C[C@@H]2CCCN[C@@H]2C1)/Sc1nnn[nH]1,192
C(=N\c1cnn[nH]1)/N1CSC[C@H]2CCCC[C@@H]21,99
C(=N\c1ncns1)/[C@H]1C[C@H]2CCNC[C@@H]2CN1,59
Cc1nc(N[C@H](c2ccns2)C(C)(C)C)n[nH]1,0